Calculated tautomeric equilibria (isolated molecules, 298.15 K, ±0.4 kcal/mol):

tautomer A: tautomer B; ΔH (A to B) (kcal/mol); ΔG (A to B) (kcal/mol)
- N=CC(N)O: N=C(O)CN; -9.5; -9.6
- NC=C(N)O: N=C(O)CN; -8.6; -8.7
- NCC(N)=O: N=C(O)CN; 12.1; 12.5
- COC1CCC(O)=C(CN)C1: COC1CCC(=O)C(CN)C1; -6.8; -6.7
- COC1CC=C(O)C(CN)C1: COC1CCC(=O)C(CN)C1; -8.5; -8.7
- c1[nH]nc2c1NCC2: c1n[nH]c2c1NCC2; 2.5; 2.5
- C=C(N)COC(F)(F)F: CC(=N)COC(F)(F)F; -3.1; -3.5
- CC(N)=COC(F)(F)F: CC(=N)COC(F)(F)F; -1.0; -1.2